**Bonds broken and formed, computed (gas phase, 298.15 K, bond dissociation enthalpies in kJ/mol, ±2 kJ/mol)**

CSc1cc(F)no1 + C → CSc1cc(C)no1 + F; broken C-F in CSc1cc(F)no1 532, C-H in C 438; formed C-C in CSc1cc(C)no1 459, F-H in F 570; ΔH 970 - 1029 = -59 kJ/mol

CC(=O)NCN(C)C=O + Br → CC(=O)NCBr + CNC=O; broken C-N in CC(=O)NCN(C)C=O 380, Br-H in Br 365; formed C-Br in CC(=O)NCBr 270, N-H in CNC=O 454; ΔH 745 - 724 = 21 kJ/mol

Fc1ccncc1 + CCl → C + Fc1ccncc1Cl; broken H-C in Fc1ccncc1 484, C-Cl in CCl 350; formed H-C in C 438, C-Cl in Fc1ccncc1Cl 403; ΔH 834 - 841 = -7 kJ/mol